## Computed enthalpies of isomers (gas phase, 298.15 K, from a machine-learned potential, ±0.3 kcal/mol)

### C17H26N4OS

{"isomer": "CC(=O)N[C@H]1C[C@@H]2NNC[C@H]2SCC[C@H]1CCc1cccnc1", "delta_h_relative_to_the_lowest_isomer_listed_kcal_per_mol": 0.0}
{"isomer": "CC(=O)N[C@H]1C[C@H]2NNC[C@@H]2SCC[C@@H]1CCc1cccnc1", "delta_h_relative_to_the_lowest_isomer_listed_kcal_per_mol": 0.1}
{"isomer": "CC(=O)N[C@H]1C[C@@H]2NNC[C@H]2SCC[C@@H]1CCc1cccnc1", "delta_h_relative_to_the_lowest_isomer_listed_kcal_per_mol": 0.4}
{"isomer": "CC(=O)N[C@H]1C[C@@H]2NNC[C@@H]2SCC[C@H]1CCc1cccnc1", "delta_h_relative_to_the_lowest_isomer_listed_kcal_per_mol": 3.9}

### C5H9ClO2

{"isomer": "CO[C@H]1CO[C@H](Cl)C1", "delta_h_relative_to_the_lowest_isomer_listed_kcal_per_mol": 0.0}
{"isomer": "CO[C@H]1CO[C@@H](Cl)C1", "delta_h_relative_to_the_lowest_isomer_listed_kcal_per_mol": 0.9}